**Enthalpies of isomers of C9H11N3, calculated (isolated molecules, 298.15 K, from a machine-learned potential, ±2 kJ/mol)**

| isomer | ΔH relative to the lowest isomer listed (kJ/mol) |
| --- | --- |
| CN(C)c1ccc2nc[nH]c2c1 | 91 |
| NCc1ccc2c(N)c[nH]c2c1 | 73 |
| NCc1c[nH]c2cc(N)ccc12 | 57 |
| CN(C)c1nc2ccccc2[nH]1 | 56 |
| Cc1nc2ccc(CN)cc2[nH]1 | 24 |
| Cc1ccc2nc(CN)[nH]c2c1 | 19 |
| CCc1nc2ccc(N)cc2[nH]1 | 9 |
| CCc1ccc2nc(N)[nH]c2c1 | 0 |